# Conformers of CS[C@@H](OC(=O)O)[C@H](S)/C=C/[C@@]1(N)CC[C@H]1S(N)(=O)=O, calculated (isolated molecules, atoms numbered as in the SMILES, hydrogens last, machine-learned potential, ±0.004 eV)

{"conformer": "1", "shape": "C1-S2-C3-O4 -36°; S2-C3-O4-C5 -104°; C3-O4-C5-O6 13°; O4-C5-O7-H25 15°; S2-C3-C8-S9 59°; hydrogen bond O7-H···O20 1.80 Å", "relative_energy_ev": 0.000}
{"conformer": "2", "shape": "C1-S2-C3-O4 68°; S2-C3-O4-C5 -138°; C3-O4-C5-O6 21°; O4-C5-O7-H25 163°; S2-C3-C8-S9 -39°; hydrogen bond O7-H···O20 1.98 Å; hydrogen bond N18-H···O6 1.85 Å", "relative_energy_ev": 0.074}
{"conformer": "3", "shape": "C1-S2-C3-O4 62°; S2-C3-O4-C5 -127°; C3-O4-C5-O6 3°; O4-C5-O7-H25 180°; S2-C3-C8-S9 -179°", "relative_energy_ev": 0.112}
{"conformer": "4", "shape": "C1-S2-C3-O4 -74°; S2-C3-O4-C5 -88°; C3-O4-C5-O6 -4°; O4-C5-O7-H25 179°; S2-C3-C8-S9 -178°", "relative_energy_ev": 0.145}
{"conformer": "5", "shape": "C1-S2-C3-O4 110°; S2-C3-O4-C5 -77°; C3-O4-C5-O6 2°; O4-C5-O7-H25 13°; S2-C3-C8-S9 -58°; hydrogen bond O7-H···O20 1.96 Å", "relative_energy_ev": 0.155}